Calculated conformers of CCn1nnnc1[N+](=O)[O-] (isolated molecules, atoms numbered as in the SMILES, hydrogens last, ±0.1 kcal/mol):

| conformer | shape | relative energy (kcal/mol) |
| --- | --- | --- |
| 1 | C1-C2-N3-N4 -93°; N6-C7-N8-O9 -12° | 0.00 |
| 2 | C1-C2-N3-N4 1°; N6-C7-N8-O9 1° | 1.20 |